Computed positions (bohr) and forces (hartree/bohr, ±0.00018), one bond to hydrogen stretched or pressed. Atoms in the order of the SMILES, hydrogens last

molecule	bond	relaxed length (bohr)	length (bohr)	force on H, away from its neighbour (hartree/bohr)	energy above the relaxed shape (hartree)
N#CCCC(=O)CCC#N	C7–H15	2.063	1.898	0.0716	0.0054
COCCON=O	C3–H11	2.071	2.692	-0.0813	0.0345

N#CCCC(=O)CCC#N

{"atoms": ["N", "C", "C", "C", "C", "O", "C", "C", "C", "N", "H", "H", "H", "H", "H", "H", "H", "H"],
 "positions": [[3.118, 0.789, 8.466], [3.217, 0.598, 6.293], [3.268, 0.354, 3.54], [0.599, 0.247, 2.464], [0.622, 0.003, -0.382], [2.575, -0.05, -1.573], [-1.928, -0.172, -1.655], [-1.671, -0.437, -4.513], [-4.151, -0.588, -5.721], [-6.135, -0.704, -6.626], [4.3, 1.944, 2.744], [4.313, -1.346, 3.037], [-0.451, -1.344, 3.256], [-0.467, 1.938, 2.969], [-2.875, -1.644, -0.921], [-3.023, 1.506, -1.168], [-0.593, -2.126, -4.98], [-0.637, 1.16, -5.291]],
 "forces": [[0.0, 0.0001, 0.0004], [0.0001, -0.0002, -0.0008], [0.0001, -0.0003, 0.0006], [0.0001, -0.0005, -0.0004], [0.0014, 0.0011, -0.0006], [-0.0003, -0.0001, 0.0004], [0.0337, 0.0524, -0.0261], [0.0005, 0.0006, -0.0001], [-0.0001, 0.0, -0.0002], [0.0002, 0.0, 0.0002], [0.0, 0.0001, -0.0001], [-0.0001, 0.0003, 0.0001], [0.0, 0.0001, 0.0], [-0.0002, 0.0002, 0.0001], [-0.0357, -0.0557, 0.0273], [0.0006, 0.0015, -0.0005], [-0.0001, 0.0001, 0.0001], [0.0, 0.0001, -0.0003]]}

COCCON=O

{"atoms": ["C", "O", "C", "C", "O", "N", "O", "H", "H", "H", "H", "H", "H", "H"],
 "positions": [[-2.788, 1.43, -2.633], [-0.854, -0.039, -1.543], [0.665, 1.392, 0.097], [2.496, -0.37, 1.378], [1.198, -1.984, 3.108], [0.914, -4.43, 2.021], [-0.283, -5.74, 3.339], [-3.871, 0.197, -3.865], [-4.036, 2.21, -1.18], [-2.008, 2.989, -3.745], [-0.847, 2.633, 1.946], [1.723, 2.836, -0.952], [3.873, 0.694, 2.474], [3.467, -1.53, -0.019]],
 "forces": [[-0.0016, 0.0005, -0.0022], [0.003, 0.0081, 0.0106], [-0.0396, 0.0239, 0.0387], [-0.0049, 0.0026, 0.0055], [0.001, -0.0006, 0.0], [0.0, -0.0001, -0.0003], [0.0001, 0.0001, 0.0001], [0.0004, -0.0002, -0.0002], [0.0011, -0.0004, 0.0005], [0.0001, 0.0, 0.0003], [0.0463, -0.0369, -0.0557], [-0.005, 0.0029, 0.0041], [-0.0003, 0.0001, -0.0003], [-0.0005, 0.0001, -0.001]]}